# Conformers of NC(=O)C/N=C/c1ccco1 (computed, gas phase, atoms numbered as in the SMILES, hydrogens last, ±0.004 eV)

conformer: shape | relative energy (eV)
- 1: H12-N1-C2-O3 1°; N1-C2-C4-N5 -13°; C2-C4-N5-C6 -135°; N5-C6-C7-C8 3° | 0.000
- 2: H12-N1-C2-O3 1°; N1-C2-C4-N5 -12°; C2-C4-N5-C6 -134°; N5-C6-C7-C8 180° | 0.005